**Computed proton affinities (isolated molecules, 298.15 K, ±2 kJ/mol)**

CC(C)(C)CNC(=O)C(N)C(F)(F)F

ion formed,atom,proton affinity (kJ/mol)
CC(C)(C)CNC(=[OH+])C(N)C(F)(F)F,O,909
CC(C)(C)CNC(=O)C([NH3+])C(F)(F)F,N,899

C=CCS(=O)(=O)NCCN

ion formed,atom,proton affinity (kJ/mol)
C=CCS(=O)(=O)NCC[NH3+],N,944

O=Cc1cccc(C(=O)O)c1

ion formed,atom,proton affinity (kJ/mol)
O=C(O)c1cccc(C=[OH+])c1,O,821
O=Cc1cccc(C(O)=[OH+])c1,O,808

CCC1CC(F)C(=O)O1

ion formed,atom,proton affinity (kJ/mol)
CCC1CC(F)C(=[OH+])O1,O,823
CCC1CC(F)C(=O)[OH+]1,O,746

NC(=O)C12CSCCC1CCS2

ion formed,atom,proton affinity (kJ/mol)
NC(=[OH+])C12CSCCC1CCS2,O,924

C=CCNc1cccc(C(=O)OC)c1

ion formed,atom,proton affinity (kJ/mol)
C=CC[NH2+]c1cccc(C(=O)OC)c1,N,917
C=CCNc1cccc(C(=[OH+])OC)c1,O,874